**Reaction energies, computed (gas phase, 298.15 K, ±0.03 eV)**

reaction	type	ΔH (eV)
CCOc1cnc(C(F)(F)F)nn1 + ClCl ⇌ CC(Cl)Oc1cnc(C(F)(F)F)nn1 + Cl	chlorination of a saturated carbon	-1.290
CCOc1cnc(C(F)(F)F)nn1 + ClCl ⇌ CCOc1nnc(C(F)(F)F)nc1Cl + Cl	chlorination of the aromatic ring	-1.247
CCOc1cnc(C(F)(F)F)nn1 + C ⇌ CCOc1cnc(C)nn1 + FC(F)F	exchange of groups with methane	-0.088
CCOc1cnc(C(F)(F)F)nn1 + ClCl ⇌ FC(F)(F)c1ncc(OCCCl)nn1 + Cl	chlorination of a saturated carbon	-1.128
CCOc1cnc(C(F)F)cc1CO + O[N+](=O)[O-] ⇌ CCOc1c(CO)cc(C(F)F)nc1[N+](=O)[O-] + O	nitration of the aromatic ring with nitric acid	-0.953
CCOc1cnc(C(F)F)cc1CO + ClCl ⇌ CCOc1cnc(C(F)(F)Cl)cc1CO + Cl	chlorination of a saturated carbon	-1.213
CCOc1cnc(C(F)F)cc1CO + C ⇌ CC + COc1cnc(C(F)F)cc1CO	exchange of groups with methane	0.270
CCOc1cnc(C(F)F)cc1CO ⇌ CCOc1cnc(C(F)F)cc1C=O + [H][H]	loss of hydrogen from the alcohol	0.794
CCOc1cnc(N)s1 + C ⇌ CC + COc1cnc(N)s1	exchange of groups with methane	0.263
CCOc1cnc(N)s1 + ClCl ⇌ Nc1ncc(OCCCl)s1 + Cl	chlorination of a saturated carbon	-1.148
CCOc1cnc(N)s1 + ClCl ⇌ CC(Cl)Oc1cnc(N)s1 + Cl	chlorination of a saturated carbon	-1.371
CCOc1cnc(N)s1 + ClCl ⇌ CCOc1sc(N)nc1Cl + Cl	chlorination of the aromatic ring	-1.191
CCOc1cnc(O)s1 + C ⇌ CC + COc1cnc(O)s1	exchange of groups with methane	0.265
CCOc1cnc(O)s1 + ClCl ⇌ CCOc1sc(O)nc1Cl + Cl	chlorination of the aromatic ring	-1.164
CCOc1cnc(O)s1 + ClCl ⇌ Oc1ncc(OCCCl)s1 + Cl	chlorination of a saturated carbon	-1.142
CCOc1cnc(O)s1 + O[N+](=O)[O-] ⇌ CCOc1sc(O)nc1[N+](=O)[O-] + O	nitration of the aromatic ring with nitric acid	-1.083